# Computed bonds broken and formed (isolated molecules, 298.15 K, bond dissociation enthalpies in kJ/mol, machine-learned potential, ±2 kJ/mol)

CCOCc1ncco1 + [H][H] → OCc1ncco1 + CC
Broken: O-C in CCOCc1ncco1 364.8, H-H in [H][H] 435.4
Formed: O-H in OCc1ncco1 451.0, C-H in CC 422.8
ΔH = 800.2 - 873.8 = -73.6 kJ/mol